**Computed electron affinities of radicals (isolated molecules, 298.15 K, ±0.6 kcal/mol)**

radical	anion	electron affinity (kcal/mol)
C[Si](C)(C)c1ncccc1[CH]C#N	C[Si](C)(C)c1ncccc1[CH-]C#N	53.0